Computed conformers (isolated molecules, atoms numbered as in the SMILES, hydrogens last, machine-learned potential, ±0.004 eV)

C=C[C@H](CC)C[C@@H](S)C=C

| conformer | shape | relative energy (eV) |
| --- | --- | --- |
| 1 | C1-C2-C3-C4 -117°; C2-C3-C4-C5 173°; C2-C3-C6-C7 -62°; C3-C6-C7-S8 173°; C6-C7-S8-H23 60° | 0.000 |
| 2 | C1-C2-C3-C4 -115°; C2-C3-C4-C5 -68°; C2-C3-C6-C7 179°; C3-C6-C7-S8 59°; C6-C7-S8-H23 70° | 0.048 |
| 3 | C1-C2-C3-C4 -111°; C2-C3-C4-C5 65°; C2-C3-C6-C7 -67°; C3-C6-C7-S8 -53°; C6-C7-S8-H23 -173° | 0.058 |
| 4 | C1-C2-C3-C4 15°; C2-C3-C4-C5 169°; C2-C3-C6-C7 -56°; C3-C6-C7-S8 177°; C6-C7-S8-H23 59° | 0.068 |
| 5 | C1-C2-C3-C4 -115°; C2-C3-C4-C5 -66°; C2-C3-C6-C7 177°; C3-C6-C7-S8 62°; C6-C7-S8-H23 -56° | 0.071 |

C=C[C@H](CC(=O)O)C[C@@H](S)C=C

| conformer | shape | relative energy (eV) |
| --- | --- | --- |
| 1 | C1-C2-C3-C4 -119°; C2-C3-C4-C5 168°; C3-C4-C5-O6 -14°; C4-C5-O7-H19 178°; C2-C3-C8-C9 -67° | 0.000 |
| 2 | C1-C2-C3-C4 -118°; C2-C3-C4-C5 178°; C3-C4-C5-O6 123°; C4-C5-O7-H19 -179°; C2-C3-C8-C9 -65° | 0.021 |
| 3 | C1-C2-C3-C4 -116°; C2-C3-C4-C5 -67°; C3-C4-C5-O6 2°; C4-C5-O7-H19 -180°; C2-C3-C8-C9 179° | 0.064 |
| 4 | C1-C2-C3-C4 -107°; C2-C3-C4-C5 167°; C3-C4-C5-O6 -10°; C4-C5-O7-H19 178°; C2-C3-C8-C9 -79° | 0.084 |
| 5 | C1-C2-C3-C4 -102°; C2-C3-C4-C5 67°; C3-C4-C5-O6 37°; C4-C5-O7-H19 -178°; C2-C3-C8-C9 -69° | 0.098 |

C=C[C@H](CCO)C[C@H](S)C=C

| conformer | shape | relative energy (eV) |
| --- | --- | --- |
| 1 | C1-C2-C3-C4 -122°; C2-C3-C4-C5 63°; C3-C4-C5-O6 -75°; C4-C5-O6-H20 64°; C2-C3-C7-C8 -60° | 0.000 |
| 2 | C1-C2-C3-C4 -118°; C2-C3-C4-C5 55°; C3-C4-C5-O6 58°; C4-C5-O6-H20 -76°; C2-C3-C7-C8 -57° | 0.069 |
| 3 | C1-C2-C3-C4 -120°; C2-C3-C4-C5 -180°; C3-C4-C5-O6 -51°; C4-C5-O6-H20 -60°; C2-C3-C7-C8 -59° | 0.090 |
| 4 | C1-C2-C3-C4 -116°; C2-C3-C4-C5 -179°; C3-C4-C5-O6 -57°; C4-C5-O6-H20 -61°; C2-C3-C7-C8 -145° | 0.100 |
| 5 | C1-C2-C3-C4 -111°; C2-C3-C4-C5 -72°; C3-C4-C5-O6 61°; C4-C5-O6-H20 56°; C2-C3-C7-C8 -66° | 0.137 |

C=C[C@H](CCO)C[C@@H](S)C=C

| conformer | shape | relative energy (eV) |
| --- | --- | --- |
| 1 | C1-C2-C3-C4 -119°; C2-C3-C4-C5 60°; C3-C4-C5-O6 -75°; C4-C5-O6-H20 66°; C2-C3-C7-C8 -176° | 0.000 |
| 2 | C1-C2-C3-C4 11°; C2-C3-C4-C5 74°; C3-C4-C5-O6 59°; C4-C5-O6-H20 48°; C2-C3-C7-C8 -176° | 0.032 |
| 3 | C1-C2-C3-C4 -123°; C2-C3-C4-C5 67°; C3-C4-C5-O6 64°; C4-C5-O6-H20 -176°; C2-C3-C7-C8 76° | 0.046 |
| 4 | C1-C2-C3-C4 -110°; C2-C3-C4-C5 -72°; C3-C4-C5-O6 60°; C4-C5-O6-H20 57°; C2-C3-C7-C8 -64° | 0.054 |
| 5 | C1-C2-C3-C4 -112°; C2-C3-C4-C5 -64°; C3-C4-C5-O6 179°; C4-C5-O6-H20 180°; C2-C3-C7-C8 -67° | 0.072 |

C=C[C@H](CCl)C[C@H](S)C=C

| conformer | shape | relative energy (eV) |
| --- | --- | --- |
| 1 | C1-C2-C3-C4 -122°; C2-C3-C4-Cl5 -64°; C2-C3-C6-C7 -62°; C3-C6-C7-S8 -63°; C6-C7-S8-H20 -173° | 0.000 |
| 2 | C1-C2-C3-C4 -123°; C2-C3-C4-Cl5 63°; C2-C3-C6-C7 -63°; C3-C6-C7-S8 -62°; C6-C7-S8-H20 -73° | 0.037 |
| 3 | C1-C2-C3-C4 -118°; C2-C3-C4-Cl5 -68°; C2-C3-C6-C7 178°; C3-C6-C7-S8 -178°; C6-C7-S8-H20 -59° | 0.044 |
| 4 | C1-C2-C3-C4 -123°; C2-C3-C4-Cl5 64°; C2-C3-C6-C7 -63°; C3-C6-C7-S8 -62°; C6-C7-S8-H20 -64° | 0.058 |
| 5 | C1-C2-C3-C4 -122°; C2-C3-C4-Cl5 175°; C2-C3-C6-C7 83°; C3-C6-C7-S8 -64°; C6-C7-S8-H20 -174° | 0.091 |

C=C[C@H](Cc1ccccc1)C[C@@H](S)C=C

| conformer | shape | relative energy (eV) |
| --- | --- | --- |
| 1 | C1-C2-C3-C4 -113°; C2-C3-C4-C5 -60°; C3-C4-C5-C6 -91°; C2-C3-C11-C12 -174°; C3-C11-C12-S13 58° | 0.000 |
| 2 | C1-C2-C3-C4 -116°; C2-C3-C4-C5 180°; C3-C4-C5-C6 -70°; C2-C3-C11-C12 -151°; C3-C11-C12-S13 66° | 0.003 |
| 3 | C1-C2-C3-C4 -117°; C2-C3-C4-C5 63°; C3-C4-C5-C6 -104°; C2-C3-C11-C12 -65°; C3-C11-C12-S13 166° | 0.007 |
| 4 | C1-C2-C3-C4 -116°; C2-C3-C4-C5 -61°; C3-C4-C5-C6 -91°; C2-C3-C11-C12 -64°; C3-C11-C12-S13 166° | 0.023 |
| 5 | C1-C2-C3-C4 121°; C2-C3-C4-C5 59°; C3-C4-C5-C6 74°; C2-C3-C11-C12 -177°; C3-C11-C12-S13 55° | 0.041 |